**Calculated enthalpies of homolysis of CC(=O)CC=CC(=O)CCC(=O)O (isolated molecules, 298.15 K, machine-learned potential, ±0.6 kcal/mol)**

bond: radicals formed | enthalpy of homolysis (kcal/mol)
C-C: C[C]=O + [CH2]C=CC(=O)CCC(=O)O | 65.7
C-H: CC(=O)[CH]C=CC(=O)CCC(=O)O + [H] | 80.5
C-C: [CH2]C(=O)C=CCC(C)=O + [CH2]C(=O)O | 81.9
C-C: [CH3] + O=[C]CC=CC(=O)CCC(=O)O | 84.8
C-C: CC(=O)CC=C[C]=O + [CH2]CC(=O)O | 85.0
C-H: CC(=O)CC=CC(=O)[CH]CC(=O)O + [H] | 93.8
C-C: [CH2]CC(=O)C=CCC(C)=O + O=[C]O | 93.9
C-H: CC(=O)CC=CC(=O)C[CH]C(=O)O + [H] | 95.2
C-C: [CH2]C(C)=O + [CH]=CC(=O)CCC(=O)O | 95.6
C-H: [CH2]C(=O)CC=CC(=O)CCC(=O)O + [H] | 96.1
C-C: [CH]=CCC(C)=O + O=[C]CCC(=O)O | 97.8
C-H: CC(=O)C[C]=CC(=O)CCC(=O)O + [H] | 107.5
C-H: CC(=O)CC=[C]C(=O)CCC(=O)O + [H] | 107.8
O-H: CC(=O)CC=CC(=O)CCC([O])=O + [H] | 109.8
C-O: CC(=O)CC=CC(=O)CC[C]=O + [OH] | 110.1